Computed forces (±0.009 eV/Å), one bond to hydrogen stretched or pressed. Atoms in the order of the SMILES, hydrogens last

molecule	bond	relaxed length (Å)	length (Å)	force on H, away from its neighbour (eV/Å)	energy above the relaxed shape (eV)
CC(=O)Oc1cccc(CB(O)O)c1	C1–H17	1.085	1.380	-4.601	0.923